Bond dissociation enthalpies of CC1=CC1Cc1ccccc1, calculated (gas phase, 298.15 K, machine-learned potential, ±2 kJ/mol)

bond	radicals formed	bond dissociation enthalpy (kJ/mol)
C-H	CC1=CC1Cc1cc[c]cc1 + [H] (hydrogen atom)	472
C-H	CC1=CC1Cc1c[c]ccc1 + [H] (hydrogen atom)	470
C-H	CC1=CC1Cc1[c]cccc1 + [H] (hydrogen atom)	470
C-H	CC1=[C]C1Cc1ccccc1 + [H] (hydrogen atom)	447
C-C	[CH3] (methyl radical) + [C]1=CC1Cc1ccccc1	423
C-H	CC1=C[C]1Cc1ccccc1 + [H] (hydrogen atom)	412
C-C	[CH2]C1C=C1C + [c]1ccccc1 (phenyl radical)	412
C-H	[CH2]C1=CC1Cc1ccccc1 + [H] (hydrogen atom)	362
C-H	CC1=CC1[CH]c1ccccc1 + [H] (hydrogen atom)	355
C-C	CC1=C[CH]1 + [CH2]c1ccccc1 (benzyl radical)	324